**Conformers, computed (isolated molecules, atoms numbered as in the SMILES, hydrogens last, ±0.1 kcal/mol)**

CS(=O)(=O)CC(=O)NCS:

| conformer | shape | ΔE (kcal/mol) |
| --- | --- | --- |
| 1 | C1-S2-C5-C6 -59°; S2-C5-C6-O7 141°; C5-C6-N8-C9 -173°; C6-N8-C9-S10 75°; N8-C9-S10-H19 -71°; hydrogen bond N8-H···O4 2.06 Å | 0.00 |
| 2 | C1-S2-C5-C6 -71°; S2-C5-C6-O7 79°; C5-C6-N8-C9 164°; C6-N8-C9-S10 -108°; N8-C9-S10-H19 57° | 1.07 |
| 3 | C1-S2-C5-C6 180°; S2-C5-C6-O7 132°; C5-C6-N8-C9 176°; C6-N8-C9-S10 -75°; N8-C9-S10-H19 70°; hydrogen bond N8-H···O4 2.06 Å | 1.53 |
| 4 | C1-S2-C5-C6 -63°; S2-C5-C6-O7 85°; C5-C6-N8-C9 18°; C6-N8-C9-S10 110°; N8-C9-S10-H19 -73° | 2.83 |

CSc1ccc(S)c(C(F)(F)F)c1:

| conformer | shape | ΔE (kcal/mol) |
| --- | --- | --- |
| 1 | C1-S2-C3-C4 179°; C5-C6-S7-H19 159°; C6-C8-C9-F10 -59° | 0.00 |
| 2 | C1-S2-C3-C4 48°; C5-C6-S7-H19 166°; C6-C8-C9-F10 -179° | 1.05 |
| 3 | C1-S2-C3-C4 133°; C5-C6-S7-H19 12°; C6-C8-C9-F10 -173° | 1.30 |
| 4 | C1-S2-C3-C4 -56°; C5-C6-S7-H19 -14°; C6-C8-C9-F10 172° | 1.52 |

COC(=O)c1cccc(NCC(N)=O)c1:

| conformer | shape | ΔE (kcal/mol) |
| --- | --- | --- |
| 1 | C1-O2-C3-O4 0°; O2-C3-C5-C6 0°; C8-C9-N10-C11 -20°; C9-N10-C11-C12 84°; N10-C11-C12-N13 21° | 0.00 |
| 2 | C1-O2-C3-O4 0°; O2-C3-C5-C6 179°; C8-C9-N10-C11 162°; C9-N10-C11-C12 84°; N10-C11-C12-N13 19° | 0.31 |
| 3 | C1-O2-C3-O4 0°; O2-C3-C5-C6 180°; C8-C9-N10-C11 -21°; C9-N10-C11-C12 84°; N10-C11-C12-N13 21° | 0.33 |
| 4 | C1-O2-C3-O4 0°; O2-C3-C5-C6 1°; C8-C9-N10-C11 160°; C9-N10-C11-C12 87°; N10-C11-C12-N13 15° | 0.76 |